**Conformers of C#C[C@H]1CCC[C@H](O)C1 (computed, isolated molecules, atoms numbered as in the SMILES, hydrogens last, ±0.1 kcal/mol)**

conformer: shape, energy above the lowest (kcal/mol)
1: C6-C7-O8-H19 178°; C2 on C3 equatorial; O8 on C7 axial, 0.00
2: C6-C7-O8-H19 58°; C2 on C3 equatorial; O8 on C7 axial, 0.04
3: C6-C7-O8-H19 176°; C2 on C3 axial; O8 on C7 equatorial, 0.12
4: C6-C7-O8-H19 59°; C2 on C3 axial; O8 on C7 equatorial, 0.13
5: C6-C7-O8-H19 -54°; C2 on C3 equatorial; O8 on C7 axial, 1.23